**Boat cut from silver, Ag28, calculated**

Root-mean-square spreads of the atoms along three axes (Å): as cut 3.8 × 3.0 × 1.3, relaxed 2.5 × 2.2 × 1.6

Energy released: 10.8 eV, error not measured

As cut (Å):
Ag -4.07 -0.05 -0.01
Ag -4.05 2.01 -2.04
Ag -2.04 -2.03 0.03
Ag -2.00 0.00 -2.03
Ag -2.05 2.04 0.01
Ag 0.00 0.02 -0.01
Ag 0.00 0.01 4.07
Ag -0.06 0.06 8.08
Ag -0.00 2.05 -2.07
Ag 2.04 -2.05 0.01
Ag 2.03 0.02 -2.02
Ag 2.07 0.03 2.02
Ag 2.02 0.00 6.12
Ag 2.03 0.01 10.16
Ag 2.05 2.01 -0.02
Ag 2.01 2.02 4.05
Ag 2.06 2.04 8.14
Ag 4.06 -0.04 -0.00
Ag 4.04 -0.02 4.04
Ag 4.06 0.01 8.11
Ag 4.06 2.04 -2.06
Ag 4.05 2.02 6.12
Ag 6.08 -2.02 0.00
Ag 6.10 0.01 -2.04
Ag 6.11 0.01 6.07
Ag 6.07 2.07 -0.04
Ag 6.08 2.02 4.05
Ag 8.07 -0.03 0.01

Relaxed (Å):
Ag -2.14 0.13 1.31
Ag -0.93 2.64 0.61
Ag -0.56 -2.29 1.10
Ag -1.03 0.65 -1.38
Ag -0.54 1.86 3.18
Ag 0.45 0.22 0.83
Ag -0.44 -0.90 3.48
Ag 0.39 0.90 5.62
Ag 1.30 2.43 -1.00
Ag 1.97 -2.16 -0.01
Ag 1.62 -0.13 -1.80
Ag 1.90 -2.25 2.69
Ag 1.84 -1.44 5.32
Ag 1.83 -0.10 7.72
Ag 1.76 2.74 1.67
Ag 1.91 0.48 3.24
Ag 1.67 3.05 4.49
Ag 3.15 0.44 0.68
Ag 4.21 -0.96 3.85
Ag 3.32 0.98 5.70
Ag 3.82 1.64 -1.73
Ag 4.03 2.25 3.31
Ag 4.41 -1.99 1.32
Ag 4.17 -1.11 -1.35
Ag 6.01 0.98 4.67
Ag 4.50 2.85 0.69
Ag 6.55 2.91 2.61
Ag 5.66 0.42 1.92

**Chair cut from table salt, Na28Cl28**

Root-mean-square spreads of the atoms along three axes (Å): as cut 5.7 × 4.0 × 3.2, relaxed 3.8 × 3.0 × 2.3

Energy released: 13.5 eV, ±2%

**Dumbbell cut from germanium, Ge30H46, heated, 1.5 ps at each temperature**

| temperature (K) | bonds left from before heating | pieces | outcome |
| --- | --- | --- | --- |
| 300 | 100% | 1 | holds its shape |
| 700 | 100% | 1 | holds its shape |
| 1100 | 100% | 1 | bends but holds |
| 1600 | 100% | 1 | bends but holds |
| 2200 | 95% | 2 | loses a piece |

Pieces at the end of 2200 K: Ge30H45 and H

**Letter cut from silicon carbide, C16H40Si16, heated, 1.5 ps at each temperature**

| temperature (K) | bonds left from before heating | pieces | outcome |
| --- | --- | --- | --- |
| 300 | 100% | 1 | holds its shape |
| 700 | 100% | 1 | holds its shape |
| 1100 | 100% | 1 | holds its shape |
| 1600 | 100% | 1 | holds its shape |
| 2200 | 98% | 1 | holds its shape |

**Ring cut from lithium fluoride, Li18F18**

Root-mean-square spreads of the atoms along three axes (Å): as cut 4.2 × 3.8 × 0.6, relaxed 2.8 × 2.4 × 1.1

Energy released: 20.2 eV, ±2%

**Wagon cut from silver, Ag66**

Root-mean-square spreads of the atoms along three axes (Å): as cut 4.8 × 4.3 × 2.0, relaxed 3.2 × 3.0 × 2.3

Energy released: 24.2 eV, error not measured